Relaxed molecules: computed positions (Å); atoms in the order of the SMILES, hydrogens last

| atom | x (Å) | y (Å) | z (Å) |
| --- | --- | --- | --- |
| N1 | -4.181 | 1.678 | -0.060 |
| C2 | -3.220 | 1.251 | 0.418 |
| C3 | -1.948 | 0.673 | 0.907 |
| O4 | -1.384 | 1.555 | 1.796 |
| C5 | -1.040 | 0.404 | -0.290 |
| O6 | 0.220 | 0.123 | 0.266 |
| C7 | 1.256 | -0.109 | -0.604 |
| C8 | 1.116 | -0.110 | -1.986 |
| C9 | 2.237 | -0.358 | -2.778 |
| C10 | 3.473 | -0.602 | -2.202 |
| C11 | 3.595 | -0.600 | -0.814 |
| C12 | 2.492 | -0.356 | -0.013 |
| O13 | -2.194 | -0.619 | 1.471 |
| C14 | -2.693 | -0.686 | 2.732 |
| F15 | -3.196 | -1.896 | 2.891 |
| F16 | -1.749 | -0.508 | 3.651 |
| F17 | -3.649 | 0.209 | 2.952 |
| H18 | -0.449 | 1.319 | 1.860 |
| H19 | -1.008 | 1.301 | -0.911 |
| H20 | -1.430 | -0.438 | -0.863 |
| H21 | 0.163 | 0.075 | -2.457 |
| H22 | 2.129 | -0.360 | -3.853 |
| H23 | 4.335 | -0.794 | -2.824 |
| H24 | 4.553 | -0.791 | -0.353 |
| H25 | 2.567 | -0.357 | 1.065 |

SMILES: N#C[C@](O)(COc1ccccc1)OC(F)(F)F

| atom | x (Å) | y (Å) | z (Å) |
| --- | --- | --- | --- |
| O1 | -1.153 | -2.300 | 1.707 |
| C2 | -1.747 | -1.005 | 1.687 |
| C3 | -0.870 | -0.080 | 2.498 |
| C4 | 0.559 | 0.028 | 1.955 |
| C5 | 0.599 | 0.552 | 0.546 |
| C6 | 0.452 | 1.918 | 0.291 |
| C7 | 0.441 | 2.400 | -1.011 |
| C8 | 0.575 | 1.521 | -2.081 |
| C9 | 0.727 | 0.149 | -1.859 |
| Si10 | 0.931 | -1.034 | -3.283 |
| C11 | 0.734 | -0.313 | -0.536 |
| H12 | -1.700 | -2.892 | 1.190 |
| H13 | -2.750 | -1.037 | 2.119 |
| H14 | -1.827 | -0.641 | 0.659 |
| H15 | -0.836 | -0.439 | 3.528 |
| H16 | -1.336 | 0.909 | 2.511 |
| H17 | 1.026 | -0.955 | 1.993 |
| H18 | 1.133 | 0.689 | 2.607 |
| H19 | 0.349 | 2.606 | 1.121 |
| H20 | 0.329 | 3.460 | -1.194 |
| H21 | 0.563 | 1.907 | -3.092 |
| H22 | 2.315 | -1.545 | -3.360 |
| H23 | 0.030 | -2.193 | -3.122 |
| H24 | 0.612 | -0.333 | -4.541 |
| H25 | 0.838 | -1.374 | -0.332 |

SMILES: OCCCc1cccc([SiH3])c1

| atom | x (Å) | y (Å) | z (Å) |
| --- | --- | --- | --- |
| C1 | 0.714 | -0.694 | -3.338 |
| C2 | 1.342 | -0.087 | -2.508 |
| C3 | 2.086 | 0.628 | -1.469 |
| C4 | 1.978 | -0.048 | -0.125 |
| C5 | 3.048 | -0.442 | 0.563 |
| C6 | 0.596 | -0.277 | 0.394 |
| O7 | -0.078 | 0.982 | 0.424 |
| C8 | -1.368 | 0.946 | 0.794 |
| C9 | -2.086 | -0.121 | 1.157 |
| C10 | -3.505 | 0.056 | 1.531 |
| F11 | -4.316 | -0.683 | 0.721 |
| F12 | -3.731 | -0.402 | 2.797 |
| H13 | 0.166 | -1.223 | -4.078 |
| H14 | 3.135 | 0.704 | -1.755 |
| H15 | 1.690 | 1.641 | -1.393 |
| H16 | 4.047 | -0.320 | 0.166 |
| H17 | 2.949 | -0.902 | 1.536 |
| H18 | 0.622 | -0.706 | 1.397 |
| H19 | 0.048 | -0.951 | -0.272 |
| H20 | -1.803 | 1.936 | 0.774 |
| H21 | -1.696 | -1.127 | 1.195 |
| H22 | -3.840 | 1.091 | 1.485 |

SMILES: C#CCC(=C)CO/C=C/C(F)F

| atom | x (Å) | y (Å) | z (Å) |
| --- | --- | --- | --- |
| F1 | -2.047 | -3.187 | -2.229 |
| C2 | -2.203 | -2.250 | -1.300 |
| F3 | -2.196 | -2.843 | -0.112 |
| F4 | -3.411 | -1.701 | -1.474 |
| C5 | -1.126 | -1.180 | -1.407 |
| N6 | -0.808 | -0.823 | -2.646 |
| C7 | 0.111 | 0.142 | -2.729 |
| C8 | 0.688 | 0.720 | -1.612 |
| C9 | 0.266 | 0.265 | -0.362 |
| C10 | 0.785 | 0.790 | 0.894 |
| C11 | 0.420 | 0.395 | 2.157 |
| C12 | 1.110 | 1.104 | 3.169 |
| C13 | 1.985 | 2.023 | 2.659 |
| S14 | 1.976 | 2.032 | 0.951 |
| N15 | -0.660 | -0.702 | -0.266 |
| H16 | 0.391 | 0.454 | -3.726 |
| H17 | 1.432 | 1.497 | -1.710 |
| H18 | -0.315 | -0.375 | 2.324 |
| H19 | 0.968 | 0.944 | 4.227 |
| H20 | 2.635 | 2.693 | 3.195 |

SMILES: FC(F)(F)c1nccc(-c2cccs2)n1

| atom | x (Å) | y (Å) | z (Å) |
| --- | --- | --- | --- |
| C1 | 2.174 | 2.115 | 2.347 |
| C2 | 0.687 | 2.115 | 2.202 |
| O3 | -0.095 | 2.790 | 2.804 |
| O4 | 0.312 | 1.204 | 1.244 |
| C5 | -1.029 | 1.091 | 0.986 |
| C6 | -1.463 | 0.222 | 0.067 |
| C7 | -0.577 | -0.631 | -0.690 |
| N8 | -1.088 | -1.429 | -1.551 |
| O9 | -0.041 | -2.161 | -2.167 |
| C10 | -0.579 | -3.011 | -3.082 |
| F11 | 0.436 | -3.662 | -3.623 |
| F12 | -1.407 | -3.888 | -2.533 |
| F13 | -1.238 | -2.374 | -4.040 |
| H14 | 2.631 | 2.374 | 1.394 |
| H15 | 2.512 | 1.117 | 2.616 |
| H16 | 2.461 | 2.828 | 3.110 |
| H17 | -1.671 | 1.737 | 1.565 |
| H18 | -2.523 | 0.153 | -0.120 |
| H19 | 0.496 | -0.592 | -0.529 |

SMILES: CC(=O)O/C=C\C=N\OC(F)(F)F

| atom | x (Å) | y (Å) | z (Å) |
| --- | --- | --- | --- |
| C1 | 1.314 | -3.236 | -1.405 |
| S2 | 2.449 | -1.846 | -1.261 |
| C3 | 1.969 | -1.255 | 0.389 |
| N4 | 2.117 | -2.281 | 1.391 |
| C5 | 0.535 | -0.708 | 0.471 |
| O6 | -0.089 | -0.776 | 1.519 |
| N7 | 0.067 | -0.116 | -0.645 |
| C8 | -1.207 | 0.568 | -0.679 |
| P9 | -0.996 | 2.411 | -0.636 |
| C10 | -0.490 | 2.589 | 1.118 |
| C11 | -2.774 | 2.850 | -0.490 |
| H12 | 1.419 | -3.869 | -0.530 |
| H13 | 0.286 | -2.892 | -1.499 |
| H14 | 1.596 | -3.785 | -2.300 |
| H15 | 2.623 | -0.387 | 0.535 |
| H16 | 3.072 | -2.345 | 1.708 |
| H17 | 1.506 | -2.063 | 2.170 |
| H18 | 0.661 | -0.136 | -1.459 |
| H19 | -1.785 | 0.227 | 0.181 |
| H20 | -1.743 | 0.296 | -1.589 |
| H21 | -0.457 | 3.647 | 1.373 |
| H22 | -1.171 | 2.070 | 1.794 |
| H23 | 0.511 | 2.180 | 1.253 |
| H24 | -3.285 | 2.637 | -1.429 |
| H25 | -2.866 | 3.917 | -0.295 |
| H26 | -3.262 | 2.301 | 0.315 |

SMILES: CS[C@H](N)C(=O)NCP(C)C

| atom | x (Å) | y (Å) | z (Å) |
| --- | --- | --- | --- |
| N1 | 0.172 | -0.641 | 1.816 |
| C2 | 1.070 | -0.421 | 0.707 |
| O3 | 1.563 | 0.909 | 0.621 |
| C4 | 0.352 | -0.708 | -0.611 |
| C5 | -0.921 | 0.077 | -0.778 |
| C6 | -0.888 | 1.414 | -1.179 |
| C7 | -2.058 | 2.151 | -1.311 |
| C8 | -3.264 | 1.532 | -1.033 |
| F9 | -4.400 | 2.239 | -1.161 |
| C10 | -3.340 | 0.212 | -0.633 |
| C11 | -2.157 | -0.509 | -0.507 |
| C12 | 2.230 | -1.378 | 0.882 |
| C13 | 3.549 | -1.083 | 0.337 |
| O14 | 3.272 | -0.890 | 1.737 |
| H15 | 0.658 | -0.498 | 2.693 |
| H16 | -0.594 | 0.018 | 1.773 |
| H17 | 2.186 | 1.013 | 1.350 |
| H18 | 1.047 | -0.478 | -1.418 |
| H19 | 0.130 | -1.774 | -0.645 |
| H20 | 0.065 | 1.883 | -1.377 |
| H21 | -2.046 | 3.185 | -1.621 |
| H22 | -4.302 | -0.234 | -0.427 |
| H23 | -2.196 | -1.542 | -0.190 |
| H24 | 1.949 | -2.408 | 1.066 |
| H25 | 3.691 | -0.169 | -0.221 |
| H26 | 4.227 | -1.899 | 0.127 |

SMILES: N[C@](O)(Cc1ccc(F)cc1)[C@H]1CO1

| atom | x (Å) | y (Å) | z (Å) |
| --- | --- | --- | --- |
| C1 | -0.856 | 2.229 | 1.268 |
| C2 | 0.134 | 1.807 | 0.190 |
| C3 | -0.547 | 1.694 | -1.169 |
| C4 | 0.831 | 0.511 | 0.558 |
| O5 | -0.140 | -0.526 | 0.645 |
| C6 | 0.406 | -1.757 | 1.001 |
| O7 | 1.258 | -2.288 | 0.019 |
| C8 | 0.659 | -2.425 | -1.247 |
| S9 | -0.741 | -3.576 | -1.331 |
| H10 | -1.646 | 1.486 | 1.371 |
| H11 | -1.317 | 3.184 | 1.016 |
| H12 | -0.364 | 2.336 | 2.235 |
| H13 | 0.922 | 2.562 | 0.124 |
| H14 | -0.997 | 2.644 | -1.456 |
| H15 | 0.163 | 1.408 | -1.947 |
| H16 | -1.335 | 0.943 | -1.136 |
| H17 | 1.581 | 0.254 | -0.195 |
| H18 | 1.339 | 0.607 | 1.524 |
| H19 | 1.027 | -1.677 | 1.894 |
| H20 | -0.440 | -2.423 | 1.173 |
| H21 | 1.426 | -2.838 | -1.895 |
| H22 | 0.329 | -1.462 | -1.632 |
| H23 | -1.690 | -2.691 | -1.008 |

SMILES: CC(C)COCOCS